**Calculated conformers (gas phase, atoms numbered as in the SMILES, hydrogens last, from a machine-learned potential, ±0.004 eV)**

**N#CCOC(=O)NCCO**

conformer: shape | energy above the lowest (eV)
1: C2-C3-O4-C5 81°; C3-O4-C5-O6 5°; O4-C5-N7-C8 170°; C5-N7-C8-C9 -86°; N7-C8-C9-O10 -62° | 0.000
2: C2-C3-O4-C5 -180°; C3-O4-C5-O6 1°; O4-C5-N7-C8 -171°; C5-N7-C8-C9 94°; N7-C8-C9-O10 61° | 0.021
3: C2-C3-O4-C5 82°; C3-O4-C5-O6 3°; O4-C5-N7-C8 174°; C5-N7-C8-C9 66°; N7-C8-C9-O10 -86°; hydrogen bond O10-H···O6 1.91 Å | 0.022
4: C2-C3-O4-C5 -81°; C3-O4-C5-O6 -7°; O4-C5-N7-C8 172°; C5-N7-C8-C9 64°; N7-C8-C9-O10 -87°; hydrogen bond O10-H···O6 1.92 Å | 0.022

**NC(=O)CNC(=O)OCC1CC1**

1: H13-N1-C2-O3 -5°; N1-C2-C4-N5 -67°; C2-C4-N5-C6 81°; C4-N5-C6-O7 1°; N5-C6-O8-C9 175°; hydrogen bond N1-H···O7 2.06 Å | 0.000
2: H13-N1-C2-O3 3°; N1-C2-C4-N5 65°; C2-C4-N5-C6 -81°; C4-N5-C6-O7 -1°; N5-C6-O8-C9 176°; hydrogen bond N1-H···O7 2.06 Å | 0.000
3: H13-N1-C2-O3 -5°; N1-C2-C4-N5 -68°; C2-C4-N5-C6 81°; C4-N5-C6-O7 1°; N5-C6-O8-C9 178°; hydrogen bond N1-H···O7 2.06 Å | 0.020
4: H13-N1-C2-O3 -178°; N1-C2-C4-N5 -178°; C2-C4-N5-C6 -176°; C4-N5-C6-O7 -3°; N5-C6-O8-C9 -180° | 0.057

**NC(=O)CNC(=O)OCC=O**

1: H12-N1-C2-O3 -8°; N1-C2-C4-N5 16°; C2-C4-N5-C6 -88°; C4-N5-C6-O7 -10°; N5-C6-O8-C9 -163°; hydrogen bond N1-H···O11 2.22 Å | 0.000
2: H12-N1-C2-O3 -167°; N1-C2-C4-N5 27°; C2-C4-N5-C6 -87°; C4-N5-C6-O7 174°; N5-C6-O8-C9 169°; hydrogen bond N1-H···O11 2.11 Å | 0.046
3: H12-N1-C2-O3 -6°; N1-C2-C4-N5 178°; C2-C4-N5-C6 166°; C4-N5-C6-O7 9°; N5-C6-O8-C9 173° | 0.083
4: H12-N1-C2-O3 -3°; N1-C2-C4-N5 178°; C2-C4-N5-C6 178°; C4-N5-C6-O7 4°; N5-C6-O8-C9 173° | 0.084

**NC(=O)CNC(=O)OCCl**

1: H11-N1-C2-O3 -178°; N1-C2-C4-N5 -66°; C2-C4-N5-C6 82°; C4-N5-C6-O7 1°; N5-C6-O8-C9 171°; hydrogen bond N1-H···O7 2.10 Å | 0.000
2: H11-N1-C2-O3 -2°; N1-C2-C4-N5 -65°; C2-C4-N5-C6 83°; C4-N5-C6-O7 0°; N5-C6-O8-C9 -173°; hydrogen bond N1-H···O7 2.10 Å | 0.014
3: H11-N1-C2-O3 180°; N1-C2-C4-N5 65°; C2-C4-N5-C6 -82°; C4-N5-C6-O7 0°; N5-C6-O8-C9 -180°; hydrogen bond N1-H···O7 2.09 Å | 0.105

**NC(=O)COC(=O)NCC(=O)O**

1: H13-N1-C2-O3 -168°; N1-C2-C4-O5 5°; C2-C4-O5-C6 -85°; C4-O5-C6-O7 -2°; O5-C6-N8-C9 -156°; hydrogen bond N1-H···O11 2.23 Å | 0.000
2: H13-N1-C2-O3 5°; N1-C2-C4-O5 4°; C2-C4-O5-C6 86°; C4-O5-C6-O7 0°; O5-C6-N8-C9 13°; hydrogen bond N1-H···O11 2.07 Å | 0.037
3: H13-N1-C2-O3 4°; N1-C2-C4-O5 -56°; C2-C4-O5-C6 87°; C4-O5-C6-O7 -6°; O5-C6-N8-C9 179°; hydrogen bond N1-H···O7 2.04 Å | 0.057
4: H13-N1-C2-O3 -175°; N1-C2-C4-O5 3°; C2-C4-O5-C6 95°; C4-O5-C6-O7 2°; O5-C6-N8-C9 -173° | 0.082
5: H13-N1-C2-O3 -177°; N1-C2-C4-O5 4°; C2-C4-O5-C6 92°; C4-O5-C6-O7 0°; O5-C6-N8-C9 -166° | 0.096

**NC(=O)COC(=O)NCC(F)(F)F**

1: H14-N1-C2-O3 -2°; N1-C2-C4-O5 57°; C2-C4-O5-C6 -87°; C4-O5-C6-O7 4°; O5-C6-N8-C9 -171°; hydrogen bond N1-H···O7 2.06 Å | 0.000
2: H14-N1-C2-O3 -5°; N1-C2-C4-O5 -6°; C2-C4-O5-C6 -89°; C4-O5-C6-O7 2°; O5-C6-N8-C9 -171° | 0.030
3: H14-N1-C2-O3 -178°; N1-C2-C4-O5 7°; C2-C4-O5-C6 90°; C4-O5-C6-O7 0°; O5-C6-N8-C9 -171° | 0.040
4: H14-N1-C2-O3 2°; N1-C2-C4-O5 8°; C2-C4-O5-C6 -167°; C4-O5-C6-O7 3°; O5-C6-N8-C9 172° | 0.044